Vibrations (calculated, isolated molecules, harmonic)

**COC(=O)[C@H]1[C@H]2OCS[C@H]2CN1C(C)=O, C9H13NO4S**

Frequencies (harmonic, cm-1): 34, 48, 67, 92, 114, 142, 152, 157, 162, 185, 232, 243, 290, 326, 344, 362, 408, 496, 536, 589, 594, 638, 688, 702, 741, 790, 838, 857, 885, 920, 968, 983, 1002, 1025, 1050, 1059, 1073, 1087, 1111, 1140, 1185, 1208, 1213, 1221, 1240, 1247, 1267, 1304, 1317, 1324, 1334, 1367, 1373, 1384, 1395, 1459, 1478, 1485, 1493, 1496, 1508, 1514, 1519, 1732, 1818, 3037, 3040, 3051, 3054, 3067, 3102, 3108, 3122, 3133, 3150, 3151, 3175, 3182
Zero-point energy: 588 kJ/mol
Entropy at 298.15 K (vibrations below 60 cm^-1 counted as 60): 512.8 J/(mol K)
Rotational constants (GHz): 0.700, 0.504, 0.325

**COC(=O)[C@H]1[C@H]2OCS[C@@H]2CN1C(C)=O, C9H13NO4S**

Frequencies (harmonic, cm-1): 41, 60, 72, 96, 103, 136, 151, 154, 156, 180, 222, 252, 310, 336, 340, 358, 372, 492, 525, 580, 590, 595, 630, 697, 728, 783, 847, 864, 909, 947, 964, 988, 1025, 1037, 1052, 1059, 1088, 1122, 1140, 1165, 1186, 1206, 1215, 1219, 1237, 1253, 1265, 1307, 1320, 1330, 1371, 1375, 1385, 1393, 1430, 1449, 1481, 1484, 1495, 1497, 1506, 1516, 1527, 1730, 1800, 2990, 3040, 3051, 3057, 3068, 3096, 3123, 3124, 3131, 3150, 3152, 3173, 3185
Zero-point energy: 589 kJ/mol
Entropy at 298.15 K (vibrations below 60 cm^-1 counted as 60): 514.7 J/(mol K)
Rotational constants (GHz): 0.705, 0.485, 0.322

**COC(=O)[C@H]1[C@@H]2OCS[C@H]2CN1C(C)=O, C9H13NO4S**

Frequencies (harmonic, cm-1): 44, 64, 72, 92, 114, 139, 147, 152, 160, 194, 227, 254, 291, 326, 340, 366, 389, 488, 497, 572, 591, 601, 614, 702, 738, 764, 816, 860, 948, 952, 966, 987, 1032, 1047, 1060, 1082, 1087, 1124, 1132, 1164, 1185, 1199, 1211, 1218, 1232, 1247, 1260, 1297, 1320, 1328, 1363, 1372, 1387, 1401, 1437, 1455, 1481, 1484, 1494, 1496, 1507, 1516, 1527, 1728, 1802, 2994, 3041, 3051, 3057, 3065, 3068, 3090, 3122, 3132, 3153, 3153, 3175, 3185
Zero-point energy: 589 kJ/mol
Entropy at 298.15 K (vibrations below 60 cm^-1 counted as 60): 513.9 J/(mol K)
Rotational constants (GHz): 0.766, 0.434, 0.300

**COC(=O)[C@H]1C[C@H](Br)[C@H](C)[C@@](Cl)(C#C[C@@H](O/C=N\O)[Si](C)(C)C)C1, C16H25BrClNO4Si**

Frequencies (harmonic, cm-1): 4, 12, 21, 24, 27, 44, 54, 62, 66, 75, 77, 104, 132, 135, 145, 149, 154, 156, 158, 173, 176, 185, 201, 203, 215, 227, 233, 251, 263, 292, 299, 327, 331, 349, 369, 404, 440, 449, 458, 485, 517, 532, 556, 570, 603, 617, 628, 662, 680, 684, 707, 716, 722, 765, 785, 787, 801, 817, 840, 858, 870, 872, 884, 895, 937, 943, 949, 975, 1001, 1040, 1046, 1054, 1081, 1123, 1129, 1146, 1158, 1168, 1186, 1192, 1213, 1218, 1225, 1233, 1252, 1283, 1290, 1293, 1299, 1307, 1317, 1328, 1343, 1348, 1353, 1373, 1385, 1419, 1422, 1455, 1457, 1459, 1460, 1467, 1468, 1476, 1477, 1481, 1492, 1497, 1498, 1508, 1508, 1686, 1787, 2296, 2983, 3012, 3017, 3030, 3031, 3032, 3047, 3049, 3066, 3070, 3104, 3112, 3114, 3115, 3115, 3116, 3117, 3119, 3121, 3124, 3145, 3149, 3182, 3212, 3698
Zero-point energy: 1027 kJ/mol
Entropy at 298.15 K (vibrations below 60 cm^-1 counted as 60): 804.9 J/(mol K)
Rotational constants (GHz): 0.227, 0.093, 0.073

**COC(=O)[C@H]1C[C@H](Br)CC[C@@H](Br)N1, C8H13Br2NO2**

Frequencies (harmonic, cm-1): 21, 58, 74, 98, 110, 124, 156, 183, 225, 250, 266, 305, 319, 367, 383, 424, 469, 483, 520, 605, 633, 707, 723, 769, 818, 880, 915, 934, 952, 996, 1029, 1054, 1079, 1112, 1149, 1174, 1186, 1200, 1221, 1235, 1251, 1263, 1287, 1321, 1347, 1374, 1389, 1397, 1404, 1413, 1444, 1470, 1476, 1482, 1483, 1498, 1508, 1549, 1791, 3026, 3037, 3050, 3051, 3070, 3102, 3105, 3112, 3121, 3155, 3160, 3187, 3551
Zero-point energy: 557 kJ/mol
Entropy at 298.15 K (vibrations below 60 cm^-1 counted as 60): 505.2 J/(mol K)
Rotational constants (GHz): 0.448, 0.338, 0.212

**COC(=O)[C@H]1C[C@@H](Br)CC[C@@H](Br)N1, C8H13Br2NO2**

Frequencies (harmonic, cm-1): 28, 53, 62, 91, 113, 141, 161, 189, 204, 223, 280, 295, 341, 357, 403, 432, 492, 522, 570, 610, 626, 677, 761, 785, 829, 888, 902, 915, 964, 1006, 1016, 1053, 1060, 1134, 1143, 1154, 1186, 1199, 1219, 1233, 1247, 1260, 1269, 1303, 1325, 1349, 1359, 1370, 1389, 1397, 1432, 1478, 1483, 1489, 1496, 1507, 1516, 1540, 1804, 3023, 3063, 3068, 3072, 3081, 3107, 3114, 3117, 3135, 3149, 3153, 3183, 3572
Zero-point energy: 557 kJ/mol
Entropy at 298.15 K (vibrations below 60 cm^-1 counted as 60): 504.2 J/(mol K)
Rotational constants (GHz): 0.683, 0.258, 0.221